## Computed torsional profiles (isolated molecules, the rest relaxed at each angle, atoms numbered as in the SMILES, hydrogens last, ±0.4 kJ/mol)

### CC(=N)[S@@](C)=O

| C1-C2-S4-C5 angle (degrees) | torsional energy (kJ/mol) |
| --- | --- |
| -150 | 1 |
| -120 | 0 |
| -90 | 2 |
| -60 | 10 |
| -30 | 22 |
| 0 | 32 |
| 30 | 28 |
| 60 | 19 |
| 90 | 20 |
| 120 | 23 |
| 150 | 18 |
| 180 | 8 |

### CC[C@@H]1CN1C=O

| C4-N5-C6-O7 angle (degrees) | torsional energy (kJ/mol) |
| --- | --- |
| -150 | 25 |
| -120 | 26 |
| -90 | 17 |
| -60 | 3 |
| -30 | 0 |
| 0 | 11 |
| 30 | 18 |
| 60 | 15 |
| 90 | 5 |
| 120 | 0 |
| 150 | 9 |
| 180 | 23 |

### c1ccc(C[C@@H]2CSCS2)cc1

| C4-C5-C6-C7 angle (degrees) | torsional energy (kJ/mol) |
| --- | --- |
| -150 | 7 |
| -120 | 14 |
| -90 | 6 |
| -60 | 0 |
| -30 | 9 |
| 0 | 18 |
| 30 | 8 |
| 60 | 6 |
| 90 | 11 |
| 120 | 20 |
| 150 | 12 |
| 180 | 1 |